One bond to hydrogen stretched or pressed, calculated positions (Å) and forces (eV/Å, ±0.009). Atoms in the order of the SMILES, hydrogens last

| molecule | bond | relaxed length (Å) | length (Å) | force on H, away from its neighbour (eV/Å) | energy above the relaxed shape (eV) |
| --- | --- | --- | --- | --- | --- |
| C=C[C@@H](CC(C)=O)N/C=C/CCl | N8–H22 | 1.007 | 0.926 | 4.756 | 0.176 |

## C=C[C@@H](CC(C)=O)N/C=C/CCl

| atom | x (Å) | y (Å) | z (Å) | Fx (eV/Å) | Fy (eV/Å) | Fz (eV/Å) |
| --- | --- | --- | --- | --- | --- | --- |
| C1 | 3.130 | 1.484 | 0.040 | 0.023 | 0.000 | -0.009 |
| C2 | 1.923 | 1.376 | 0.591 | -0.031 | -0.022 | -0.008 |
| C3 | 0.893 | 0.338 | 0.252 | 0.005 | -0.035 | 0.112 |
| C4 | -0.484 | 0.985 | 0.060 | -0.010 | -0.033 | -0.031 |
| C5 | -1.130 | 1.454 | 1.343 | 0.035 | 0.009 | 0.018 |
| C6 | -2.426 | 2.206 | 1.197 | -0.034 | -0.006 | 0.019 |
| O7 | -0.638 | 1.224 | 2.427 | -0.013 | -0.001 | -0.013 |
| N8 | 1.288 | -0.438 | -0.903 | -1.588 | -2.479 | 3.542 |
| C9 | 0.606 | -1.584 | -1.243 | 0.014 | -0.049 | 0.070 |
| C10 | -0.245 | -2.280 | -0.472 | -0.002 | -0.023 | -0.038 |
| C11 | -0.867 | -3.527 | -0.964 | 0.002 | -0.021 | -0.023 |
| Cl12 | -2.638 | -3.300 | -1.299 | -0.007 | 0.001 | 0.003 |
| H13 | 3.488 | 0.785 | -0.702 | -0.006 | 0.002 | -0.003 |
| H14 | 3.804 | 2.271 | 0.347 | 0.006 | 0.003 | -0.001 |
| H15 | 1.618 | 2.075 | 1.360 | 0.002 | 0.004 | 0.006 |
| H16 | 0.824 | -0.344 | 1.103 | -0.013 | 0.017 | 0.003 |
| H17 | -1.166 | 0.263 | -0.400 | 0.011 | 0.017 | 0.008 |
| H18 | -0.414 | 1.827 | -0.635 | -0.006 | 0.006 | -0.003 |
| H19 | -2.823 | 2.458 | 2.176 | 0.013 | -0.008 | -0.017 |
| H20 | -3.146 | 1.600 | 0.647 | 0.002 | 0.007 | 0.001 |
| H21 | -2.262 | 3.116 | 0.619 | 0.003 | 0.007 | -0.003 |
| H22 | 1.585 | 0.064 | -1.622 | 1.599 | 2.551 | -3.683 |
| H23 | 0.838 | -1.950 | -2.237 | -0.006 | 0.016 | 0.012 |
| H24 | -0.521 | -1.946 | 0.518 | 0.001 | 0.014 | 0.022 |
| H25 | -0.429 | -3.859 | -1.901 | -0.006 | 0.008 | 0.020 |
| H26 | -0.831 | -4.337 | -0.241 | 0.008 | 0.013 | -0.004 |